# Bonds broken and formed (computed, gas phase, 298.15 K, bond dissociation enthalpies in kJ/mol, machine-learned potential, ±1.9 kJ/mol)

ClCCCBr + hydrogen, [H][H] → hydrogen chloride, Cl + CCCBr: ΔH -64.2 kJ/mol
  broken: Cl-C in ClCCCBr 357.4, H-H in hydrogen, [H][H] 435.4
  formed: Cl-H in hydrogen chloride, Cl 431.1, C-H in CCCBr 425.9

COC(=O)CC(=O)OC + methane, C → COC(=O)CC(C)=O + methanol, CO: ΔH 62.8 kJ/mol
  broken: C-O in COC(=O)CC(=O)OC 419.9, C-H in methane, C 438.0
  formed: C-C in COC(=O)CC(C)=O 357.0, O-H in methanol, CO 438.1